Computed electron affinities of radicals (gas phase, 298.15 K, from a machine-learned potential, ±2 kJ/mol)

radical           anion              electron affinity (kJ/mol)
C[C](O)C(=O)OCCO  C[C-](O)C(=O)OCCO  155.5
CC([O])C(=O)OCCO  CC([O-])C(=O)OCCO  250.1